**Geometry, computed (gas phase, Å, at the energy minimum)**

18
C7H7NO2S
H -4.2024 0.8838 1.7397
S -1.4636 1.0695 -0.5971
C 3.3436 -0.8100 -1.2488
C -1.1103 0.0564 0.7519
N 1.1988 -0.7357 0.2946
C -3.0185 1.4172 0.0077
H -3.6730 2.0706 -0.5448
C -2.1785 0.0094 1.6243
H 3.0376 -1.8471 -1.1385
H 3.7115 -0.4817 -0.2802
C -3.2743 0.7898 1.1990
C 2.1847 0.0348 -1.6782
O 2.1336 0.6975 -2.6718
H -2.1584 -0.5717 2.5345
H 4.1148 -0.7144 -2.0046
H 0.1595 -1.2592 1.8904
C 0.1190 -0.6663 0.9845
O 1.0759 0.0573 -0.8628
SMILES: CC(=O)O/N=C\c1cccs1

36
C14H19NO2
C -0.9062 1.6901 2.1640
C 1.2166 0.8528 2.9358
C -1.0944 3.1359 0.1091
H 1.5939 -1.5055 0.5028
C 1.8492 1.5213 1.8940
C 0.5220 -1.6347 0.3516
H -1.9564 3.5916 0.5963
H 1.9869 -3.5756 -0.8983
H 0.5122 -4.2969 -0.2505
C 0.9097 -3.6634 -1.0430
H -2.1958 1.4147 -0.6259
O -0.4237 0.3201 -1.7237
C 0.8313 -1.4661 -2.1240
H 1.5997 2.7876 0.1765
H -1.6521 -3.1457 -0.4266
C 1.1050 2.2725 0.9898
H 0.0472 -0.6613 0.4412
H 2.9229 1.4604 1.7837
C -0.2812 2.3675 1.1162
H -1.9815 1.7584 2.2750
H -1.4885 -2.9218 -2.1698
H -0.4950 3.9354 -0.3249
O 0.3933 2.3416 -2.3696
C -1.2726 -2.4752 -1.1988
C -0.1653 0.9387 3.0692
H -2.2038 2.8082 -1.7196
H -0.6651 0.4246 3.8785
N 0.6115 -0.2677 -2.5038
H 0.1437 -2.2780 1.1479
H 0.7316 -4.1614 -1.9969
H 1.7951 0.2715 3.6398
C -0.4264 1.6812 -1.8029
C -1.5952 2.2307 -1.0236
H -1.8017 -1.5293 -1.1287
H 1.5977 -1.9307 -2.7381
C 0.2354 -2.2911 -1.0026
SMILES: CC(C)(C)/C=N\OC(=O)CCc1ccccc1

25
C7H14N2O2
H 1.2424 -1.3818 2.3578
H 0.8267 1.3813 -4.7327
C 1.0412 0.8127 -2.8031
C -0.5030 -0.2479 1.7297
H -1.0327 -1.8236 0.2353
N -0.0148 -0.2758 -0.6390
H 0.1958 -0.8531 3.6807
C 0.2058 -1.2363 2.6604
C 0.2232 1.0907 1.7355
H -1.9642 0.3272 3.2117
H 0.2289 1.4919 2.7491
O -0.2024 -1.0785 -1.7963
H -0.2694 1.8091 1.0822
C 0.3380 -0.5286 -2.9238
H 2.2097 0.6159 -4.4433
H 1.2534 0.9824 1.4005
N 1.5740 1.3007 -4.0555
O 0.2242 -1.1413 -3.9464
H -2.4919 -1.0098 2.1873
H 0.3407 1.5343 -2.3865
H 1.8377 0.7205 -2.0667
C -0.5407 -0.8598 0.3605
H -0.2920 -2.2066 2.6586
C -1.9509 -0.0629 2.1940
H -2.4793 0.6392 1.5498
SMILES: CC(C)(C)/C=N/OC(=O)CN

25
C7H14N2O2
N -0.7143 0.8309 -0.2422
O 0.6628 0.6572 -0.5316
C 1.2238 1.7477 -1.1381
H -2.2475 -0.0574 0.5728
H 1.8173 4.3549 -1.4130
H 1.4895 3.7496 -2.8654
N 1.0534 4.0637 -2.0084
C -1.1912 -0.1899 0.3574
H -2.0092 -1.8063 2.3606
H 0.2324 -0.6547 2.6443
H -0.4927 2.6575 -2.0103
H -0.0879 3.2784 -0.4446
O 2.3823 1.6734 -1.4321
C 0.5963 -1.2128 1.7811
H -1.1936 -3.2716 1.8111
H 0.9918 -2.1645 2.1379
H 1.4043 -0.6527 1.3192
H -0.8144 -2.4497 -1.1395
C -0.0134 -2.2542 -0.4261
C -1.6151 -2.3220 1.4839
H -2.4452 -2.5346 0.8089
H 0.3843 -3.2138 -0.0940
C -0.5397 -1.4850 0.7898
C 0.3486 2.9628 -1.3905
H 0.7775 -1.7071 -0.9312
SMILES: CC(C)(C)/C=N\OC(=O)CN

24
C7H13NO3
H -0.9978 1.4525 3.0882
H 2.8951 -1.3821 -1.1554
H 0.5900 -0.5327 -2.9393
C -1.1514 2.2747 2.3880
H 1.9254 -0.5726 1.0003
H 1.8418 -2.4721 -2.0592
H -0.4550 -2.6093 0.0124
H 1.5739 0.6111 -2.0247
H -0.6038 -2.4377 -1.7368
O -2.7018 2.0447 0.5932
N 0.3038 0.4997 1.1144
O -2.0752 3.1999 2.8892
C 1.9664 -1.9523 -1.1102
C -0.5059 -1.8858 -0.8016
H -0.1788 2.7400 2.2228
H 2.0613 -2.7015 -0.3233
C 0.7681 -1.0364 -0.8568
C 1.0068 -0.3455 0.4673
H -1.3917 -1.2719 -0.6671
C -1.6554 1.7137 1.0793
H -2.8030 3.2301 2.2563
C 0.6765 -0.0069 -1.9879
O -0.9013 0.8002 0.4211
H -0.1880 0.6402 -1.8703
SMILES: CC(C)(C)/C=N\OC(=O)CO

27
C8H12F3NO3
H -0.9341 -2.8917 0.2804
H -0.1168 0.0627 -2.4647
H 0.8720 1.8246 0.7139
H 1.8491 2.0428 -0.7445
H -0.2605 3.6599 -2.3172
C -0.2823 1.8543 -1.1350
O -0.3338 -0.2425 0.7102
H 0.8067 -2.6904 0.3273
H -1.6827 1.7298 0.5317
O -0.4040 -1.1007 2.7353
N -0.2135 -0.6382 -0.6489
F 1.0070 -4.8558 3.3755
H -2.4553 1.8819 -1.0522
O -0.0787 -3.6666 1.9438
H 0.7166 2.3592 -3.0002
C 0.9016 2.2918 -0.2661
C -1.6065 2.1982 -0.4453
C -0.0957 -2.6704 0.9330
H -1.0471 2.3008 -3.1219
F 1.9133 -3.0154 2.7045
C -0.2868 -1.3032 1.5678
H -1.6679 3.2793 -0.3177
C 1.1429 -4.0446 2.3475
H 0.8638 3.3737 -0.1358
C -0.2139 2.5837 -2.4774
F 1.8096 -4.6963 1.3832
C -0.2032 0.3728 -1.4274
SMILES: CC(C)(C)/C=N\OC(=O)COC(F)(F)F